Computed positions (Å), a relaxed molecule. Atoms in no particular order

{"atoms": ["H", "H", "C", "C", "C", "C", "H", "H", "H", "C", "H", "H", "H", "H", "H", "H", "H", "H", "H", "C", "C", "C", "C"],
 "positions": [[1.253, 1.401, -1.292], [0.303, 0.185, -4.445], [0.154, -0.405, 0.462], [0.723, -0.781, 3.442], [-0.847, -0.867, 1.51], [-0.195, -1.62, 2.672], [0.692, -1.274, 0.071], [-0.684, 1.674, -4.917], [-1.271, -0.296, -1.149], [1.47, -0.067, 4.064], [-0.659, 2.442, -2.617], [2.13, 0.552, 4.618], [-1.584, -1.525, 1.044], [0.901, 0.238, 0.932], [0.352, -2.483, 2.288], [-1.029, 1.218, -0.302], [1.006, -0.108, -2.157], [-1.392, -0.006, 1.904], [-0.962, -2.007, 3.344], [-0.183, 1.105, -4.147], [-0.16, 1.515, -2.88], [-0.508, 0.338, -0.689], [0.491, 0.769, -1.759]]}

Bonds of each atom but hydrogen, with their lengths:
C3: C5 1.521, H7 1.094, H14 1.092, C22 1.522
C4: C6 1.463, C10 1.206
C5: C3 1.521, C6 1.530, H13 1.092, H18 1.093
C6: C4 1.463, C5 1.530, H15 1.092, H19 1.091
C10: C4 1.206, H12 1.061
C20: H2 1.082, H8 1.081, C21 1.332
C21: H11 1.085, C20 1.332, C23 1.496
C22: C3 1.522, H9 1.093, H16 1.093, C23 1.526
C23: H1 1.095, H17 1.092, C21 1.496, C22 1.526

Double bond: C20=C21
Triple bond: C4#C10

SMILES: C#CCCCCCC=C

Atoms in the order of the SMILES: C10, C4, C6, C5, C3, C22, C23, C21, C20